## Acidities, calculated (isolated molecules, 298.15 K, ±1.9 kJ/mol)

### CCC(C)=CCCO

ion formed: atom | deprotonation enthalpy (kJ/mol)
- CCC(C)=CCC[O-]: O | 1564

### CCC=C(C)NC(C)=O

- CCC=C(C)[N-]C(C)=O: N | 1473
- [CH2-]C(=O)NC(C)=CCC: C | 1549

### COC=C(C)B(O)O

- COC=C(C)B([O-])O: O | 1503